## Bonds broken and formed (calculated, gas phase, 298.15 K, bond dissociation enthalpies in kJ/mol, ±3 kJ/mol)

COC(=O)c1ccc(Cc2ccccc2)cn1 + CCl → COC(C)=O + Clc1ccc(Cc2ccccc2)cn1; broken C-C in COC(=O)c1ccc(Cc2ccccc2)cn1 421, C-Cl in CCl 350; formed C-C in COC(C)=O 395, C-Cl in Clc1ccc(Cc2ccccc2)cn1 389; ΔH 771 - 784 = -13 kJ/mol